Calculated bond dissociation enthalpy by substituent (gas phase, 298.15 K, from a machine-learned potential, ±0.02 eV)

substituent: molecule | product | bond dissociation enthalpy (eV)
allyl: C=CCc1cccc(C(F)(F)F)c1 | C=CCc1cc[c]c(C(F)(F)F)c1 + [H] | 4.958
acetyl: CC(=O)c1cccc(C(F)(F)F)c1 | CC(=O)c1cc[c]c(C(F)(F)F)c1 + [H] | 4.960
tert-butyl: CC(C)(C)c1cccc(C(F)(F)F)c1 | CC(C)(C)c1cc[c]c(C(F)(F)F)c1 + [H] | 4.964
2-hydroxyethyl: OCCc1cccc(C(F)(F)F)c1 | OCCc1cc[c]c(C(F)(F)F)c1 + [H] | 4.964
acetoxy: CC(=O)Oc1cccc(C(F)(F)F)c1 | CC(=O)Oc1cc[c]c(C(F)(F)F)c1 + [H] | 4.975
mercapto: FC(F)(F)c1cccc(S)c1 | FC(F)(F)c1[c]ccc(S)c1 + [H] | 4.983
hydroxy: Oc1cccc(C(F)(F)F)c1 | Oc1cc[c]c(C(F)(F)F)c1 + [H] | 4.995
dimethylamino: CN(C)c1cccc(C(F)(F)F)c1 | CN(C)c1cc[c]c(C(F)(F)F)c1 + [H] | 4.996